Electron affinities of radicals (computed, gas phase, 298.15 K, ±0.02 eV)

| radical | anion | electron affinity (eV) |
| --- | --- | --- |
| COCOC(=O)[C](O)Cc1ccccc1 | COCOC(=O)[C-](O)Cc1ccccc1 | 1.444 |
| COCOC(=O)[C](O)F | COCOC(=O)[C-](O)F | 1.503 |
| COCOC(=O)[C](O)CN | COCOC(=O)[C-](O)CN | 1.549 |
| COCOC(=O)C(O)C[NH] | COCOC(=O)C(O)C[NH-] | 1.620 |
| COCOC(=O)C([O])Cc1ccccc1 | COCOC(=O)C([O-])Cc1ccccc1 | 2.655 |
| COCOC(=O)C([O])CN | COCOC(=O)C([O-])CN | 2.771 |
| COCOC(=O)C([O])F | COCOC(=O)C([O-])F | 3.278 |